**Computed vibrations of C#Cc1nc(C#C)c2n[nH]cc2c1CCCl, C12H8ClN3 (isolated molecules, harmonic)**

Frequencies (harmonic, cm-1): 36, 52, 75, 104, 108, 134, 155, 191, 235, 262, 298, 367, 393, 405, 421, 463, 474, 546, 555, 624, 628, 641, 658, 659, 662, 666, 691, 698, 715, 730, 771, 816, 852, 940, 952, 965, 1053, 1069, 1085, 1144, 1186, 1204, 1244, 1256, 1325, 1335, 1362, 1395, 1411, 1443, 1481, 1492, 1508, 1516, 1580, 1643, 2162, 2173, 3048, 3092, 3102, 3160, 3280, 3460, 3464, 3657
Zero-point energy: 450.2 kJ/mol
Entropy at 298.15 K (vibrations below 60 cm^-1 counted as 60): 498.1 J/(mol K)
Rotational constants (GHz): 0.652, 0.404, 0.276